**Electron affinities of radicals, calculated (gas phase, 298.15 K, ±2 kJ/mol)**

radical: anion | electron affinity (kJ/mol)
C[N+](C)([O-])C[CH]C(N)=O: C[N+](C)([O-])C[CH-]C(N)=O | 216.2
C[N+](C)([O-])CCCC[O]: C[N+](C)([O-])CCCC[O-] | 218.9
C[N+](C)([O-])CCC([NH])=O: C[N+](C)([O-])CCC([NH-])=O | 310.2